## Tautomers, calculated (isolated molecules, 298.15 K, ±0.013 eV)

tautomer A	tautomer B	ΔH (A to B) (eV)	ΔG (A to B) (eV)
OC(O)=NCF	O=C(O)NCF	-0.827	-0.834